Bond lengths and angles of O=C(C[C@@H]1CCNCS1)c1ccco1 (calculated, isolated molecules, atoms numbered as in the SMILES, hydrogens last)

bond,length (Å)
O1=C2,1.216
C2-C3,1.510
C3-C4,1.532
C4-C5,1.523
C5-C6,1.528
C6-N7,1.458
N7-C8,1.437
C8-S9,1.830
C2-C10,1.468
C10:C11,1.363
C11:C12,1.423
C12:C13,1.360
C13:O14,1.352
S9-C4,1.817
O14:C10,1.367

angle,value (degrees)
O1-C2-C3,122.6
O1-C2-C10,119.8
C3-C2-C10,117.6
C2-C3-C4,110.7
C3-C4-C5,112.4
C3-C4-S9,107.4
C5-C4-S9,110.9
C4-C5-C6,112.8
C5-C6-N7,115.2
C6-N7-C8,112.7
N7-C8-S9,115.3
C8-S9-C4,96.4
C2-C10-C11,131.4
C2-C10-O14,118.5